Reaction enthalpies from bond strengths, computed (isolated molecules, 298.15 K, bond dissociation enthalpies in kJ/mol, ±2 kJ/mol)

CCC(C)c1ccc(C(F)(F)F)cc1 + ClCl → CC(CCl)c1ccc(C(F)(F)F)cc1 + CCl
Broken: C-C in CCC(C)c1ccc(C(F)(F)F)cc1 376.7, Cl-Cl in ClCl 242.0
Formed: C-Cl in CC(CCl)c1ccc(C(F)(F)F)cc1 354.4, C-Cl in CCl 349.7
ΔH = 618.7 - 704.1 = -85.4 kJ/mol

NC1CC(=O)N(F)C1 + CCl → CC1CC(=O)N(F)C1 + NCl
Broken: C-N in NC1CC(=O)N(F)C1 358.3, C-Cl in CCl 349.7
Formed: C-C in CC1CC(=O)N(F)C1 374.3, N-Cl in NCl 256.4
ΔH = 708.0 - 630.7 = 77.3 kJ/mol